## Torsional profiles, calculated (isolated molecules, the rest relaxed at each angle, atoms numbered as in the SMILES, hydrogens last, ±0.1 kcal/mol)

### C/N=C(/C)CCl

N2-C3-C5-Cl6 angle (degrees): energy (kcal/mol)
- -150: 0.9
- -120: 0.4
- -90: 0.0
- -60: 0.8
- -30: 4.0
- 0: 5.4
- 30: 4.0
- 60: 0.8
- 90: 0.0
- 120: 0.4
- 150: 0.9
- 180: 0.8

### O=C1OC[C@@H](Br)[C@@H]1C1CCC1

C5-C7-C8-C9 angle (degrees): energy (kcal/mol)
- -150: 2.4
- -120: 3.9
- -90: 1.0
- -60: 0.1
- -30: 2.9
- 0: 4.1
- 30: 1.3
- 60: 0.6
- 90: 1.3
- 120: 2.7
- 150: 1.6
- 180: 0.1

### COCC1C=COC=C1

C1-O2-C3-C4 angle (degrees): energy (kcal/mol)
- -150: 1.0
- -120: 2.1
- -90: 1.5
- -60: 1.7
- -30: 4.7
- 0: 8.1
- 30: 4.7
- 60: 1.7
- 90: 1.5
- 120: 2.1
- 150: 1.0
- 180: 0.0

### CC1([N+](=O)[O-])OCCO1

C1-C2-N3-O4 angle (degrees): energy (kcal/mol)
- -150: 0.3
- -120: 1.3
- -90: 2.1
- -60: 1.3
- -30: 0.2
- 0: 0.0
- 30: 0.2
- 60: 1.3
- 90: 2.1
- 120: 1.3
- 150: 0.3
- 180: 0.0

### FC(F)[C@@H]1CCC=C1Br

F1-C2-C4-C5 angle (degrees): energy (kcal/mol)
- -150: 3.5
- -120: 6.4
- -90: 4.6
- -60: 1.4
- -30: 2.3
- 0: 3.8
- 30: 1.6
- 60: 0.0
- 90: 3.3
- 120: 7.6
- 150: 6.2
- 180: 2.5